# Heats of reaction, computed (gas phase, 298.15 K, from a machine-learned potential, ±3 kJ/mol)

reaction,type,heat of reaction (kJ/mol)
CSCNC(=O)NCC(=O)O + ClCl -> CSC(Cl)NC(=O)NCC(=O)O + Cl,chlorination of a saturated carbon,-117.4
CSCNC(=O)NCC(=O)O + O -> CSCNC(=O)O + NCC(=O)O,hydrolysis of the C(=O)-N bond,15.3
CSCNC(=O)NCC(=O)O + ClCl -> O=C(O)CNC(=O)NCSCCl + Cl,chlorination of a saturated carbon,-108.2
CSCNC(=O)NCC(=O)O + CO -> COC(=O)CNC(=O)NCSC + O,esterification with methanol,-21.9
CSCNC(=O)NCC(=O)O + C -> CC(=O)O + CNC(=O)NCSC,exchange of groups with methane,16.0
CSCNC(=O)NCC(=O)O + OO -> CS(=O)CNC(=O)NCC(=O)O + O,oxidation of the sulfur atom with hydrogen peroxide,-222.4
CSCNC(=O)NCC(=O)O -> CNC(=O)NCSC + O=C=O,loss of carbon dioxide,-22.0
CSCNC(=O)NCC(=O)O + CN -> CNC(=O)CNC(=O)NCSC + O,condensation of the acid with methylamine,-31.2